Enthalpies of isomers of C8H12 (calculated, isolated molecules, 298.15 K, from a machine-learned potential, ±0.008 eV)

| isomer | relative enthalpy (eV) |
| --- | --- |
| C=CC/C=C/C(=C)C | 0.000 |
| C=CC/C=C\C(=C)C | 0.149 |